Geometry, computed (gas phase, Å, at the energy minimum):

17
C5H8N2O2
C -1.389 0.751 -0.395
N 1.554 -1.879 -1.988
H -1.344 2.215 1.620
O -2.163 0.061 -1.016
H 0.287 2.534 2.249
H 0.973 -1.533 0.649
H -1.429 1.847 -0.456
C -0.330 0.135 0.480
H 1.970 -1.738 -2.890
O 0.993 0.304 -1.848
C -0.502 1.789 2.166
C 0.960 -0.821 -1.384
N 0.075 0.582 1.599
H -0.832 1.556 3.177
C 0.264 -1.128 -0.070
H -0.522 -1.863 -0.250
H 1.434 -2.812 -1.644
SMILES: C/N=C(\C=O)CC(N)=O

58
C18H34N2O4
H 1.965 -1.096 5.791
C -2.391 -1.824 -3.338
H -2.047 -2.846 -3.490
H -4.137 -1.015 -3.639
H 0.388 2.305 -0.843
H 0.985 3.816 -4.083
H 3.393 -0.666 1.534
C -3.508 0.510 -1.823
O 2.503 -2.620 2.849
O 2.446 1.575 1.449
C -1.544 0.479 -0.272
H 0.749 -2.086 1.892
N 0.724 3.267 -3.276
H 1.758 1.207 -0.957
C -1.849 -1.329 -2.003
H 2.082 1.620 -3.464
C 2.709 0.078 4.137
H 3.555 0.020 3.455
H 0.673 1.608 -4.519
H 1.144 1.501 3.628
H 3.550 -1.578 5.217
H -2.328 -1.911 -1.211
H -4.234 -0.894 -0.362
C -2.018 0.180 -1.705
H -0.415 0.284 1.902
C -0.033 0.360 -0.095
H -1.826 1.501 0.000
O -3.809 -1.878 -3.379
C 1.011 1.851 -3.511
H 0.835 -2.185 3.972
C -1.235 1.057 -2.690
H 0.598 -0.071 -2.740
H 2.017 -2.820 0.915
C 0.676 1.277 -1.082
H -2.041 -0.195 0.432
H 0.258 -0.676 -0.316
H 0.619 -0.160 3.638
C 0.277 0.953 -2.518
H -2.003 -1.224 -4.164
C 1.453 0.489 3.361
C -4.424 0.127 -0.688
N 0.271 0.708 1.292
C 2.339 -0.735 1.273
H -0.785 -1.570 -1.967
H -5.454 0.226 -1.015
C 1.608 0.487 1.833
H 1.272 3.616 -2.502
H -4.251 0.787 0.163
C 2.564 -1.247 4.888
H -1.527 2.098 -2.544
C 1.832 -2.102 1.713
H -1.516 0.812 -3.715
O -3.951 1.050 -2.818
H 2.300 -0.667 0.186
C 1.904 -2.375 4.108
H 1.909 2.365 1.560
H 2.968 0.851 4.860
H 1.992 -3.298 4.683
SMILES: CC(=O)[C@@]1(CCO)C[C@@H](CN)C[C@@H](N[C@@]2(O)CCCCOCC2)C1

58
C18H34N2O4
C -0.614 2.732 0.450
C 0.622 -3.208 1.510
H -4.651 1.272 -0.925
H 0.472 -1.585 -1.541
O 2.242 -2.036 0.199
H 1.210 -2.937 2.391
H -1.893 -4.122 -1.685
H -0.448 0.139 -0.485
H -1.209 -2.546 2.404
C -1.367 -4.961 0.193
H 0.625 1.921 -1.978
H 1.089 -4.233 -1.060
H -1.348 2.033 -1.462
H 2.509 1.781 -3.595
C -1.038 3.793 1.470
C -1.024 -4.616 -1.245
H -2.234 -5.626 0.210
H 0.425 4.110 -0.856
O -2.164 4.240 1.495
C 1.306 2.157 -1.153
H 2.388 3.706 -2.172
H -0.541 -5.493 0.674
H 1.065 -4.130 1.127
H -0.880 -5.551 -1.793
O -1.706 -3.795 0.924
N 0.432 -0.857 1.096
H 1.403 3.520 0.481
H 2.011 0.124 -1.008
H 3.341 2.810 -0.993
C 0.199 -3.721 -1.441
C -0.290 1.431 1.208
H 2.298 1.084 0.427
H 0.504 5.165 1.982
C 0.069 -2.312 -0.837
H -3.398 2.227 0.757
N 3.109 1.779 -2.780
H -2.088 3.518 -0.900
H -0.526 4.685 3.332
C 0.662 3.220 -0.266
C 0.287 0.355 0.293
C 0.824 -2.096 0.478
H 0.454 1.637 1.985
H -0.984 -2.083 -0.680
C 1.565 0.877 -0.364
H 2.510 -2.872 -0.192
H -0.804 -4.243 2.725
H 4.022 2.076 -3.094
C -0.807 -3.455 1.963
H 1.062 -0.678 1.870
O -3.854 1.721 -1.209
C 2.586 2.702 -1.775
C -1.739 2.537 -0.579
C -2.945 1.747 -0.111
H -1.176 1.046 1.712
H 0.362 -3.623 -2.515
C -0.009 4.322 2.448
H -2.660 0.726 0.159
H 0.743 3.589 2.726
SMILES: CC(=O)[C@@]1(CCO)C[C@@H](CN)C[C@@H](N[C@]2(O)CCCCOCC2)C1

58
C18H34N2O4
H 0.144 2.297 0.600
C -0.340 1.359 -2.076
H -1.436 -0.990 -1.219
H 1.705 -1.943 2.848
H -1.463 4.938 0.675
C -1.126 3.366 1.940
C 1.387 -4.169 0.532
H -2.165 3.331 2.280
H 0.592 2.426 -3.676
H 1.498 -4.442 -0.516
H 4.380 -1.526 1.455
C -1.841 2.307 -0.232
C -2.779 1.237 -2.284
H 1.126 -0.046 1.228
C -3.093 -0.004 -3.081
C 3.306 -1.347 1.537
H -1.159 -1.207 1.247
H 3.283 -2.021 3.568
H 2.124 -4.280 3.021
N -0.861 4.714 1.455
O 2.706 -4.130 1.042
H -2.180 -0.504 -3.400
C 2.714 -1.505 0.129
H 3.841 -4.075 2.671
C 1.193 -1.637 -0.019
C -1.647 1.178 -1.257
H -2.726 -0.353 -0.205
H -2.867 2.251 0.150
C 2.735 -2.232 2.647
C 0.584 -2.880 0.646
H 0.365 -2.674 1.691
H -2.100 0.819 2.027
H 3.206 -0.308 1.862
H 3.154 -2.367 -0.361
H -1.059 1.950 -4.032
H -0.416 0.804 2.526
C -0.825 -0.304 0.724
C -1.694 -0.185 -0.533
H -1.738 3.269 -0.723
H -3.645 -0.710 -2.460
O -0.801 3.655 -2.898
O 0.912 -1.831 -1.404
H -0.506 3.203 2.825
H 0.458 1.646 -1.395
H -1.756 3.638 -2.782
C 2.843 -3.740 2.393
C -1.073 0.880 1.653
H 0.088 4.782 1.111
N 0.608 -0.375 0.424
H 1.332 -1.102 -1.870
O -3.376 2.274 -2.501
C -0.405 2.341 -3.245
C -0.889 2.220 0.955
H -3.699 0.268 -3.940
H -0.376 -3.068 0.162
H -0.060 0.390 -2.496
H 2.993 -0.620 -0.452
H 0.826 -4.966 1.036
SMILES: CC(=O)[C@@]1(CCO)C[C@@H](CN)C[C@H](N[C@@]2(O)CCCCOCC2)C1